Conformers, computed (isolated molecules, atoms numbered as in the SMILES, hydrogens last, machine-learned potential, ±0.1 kcal/mol)

CCCC(=O)C[C@@H](O)SC:

conformer	shape	ΔE (kcal/mol)
1	C1-C2-C3-C4 -179°; C2-C3-C4-O5 2°; C3-C4-C6-C7 -127°; C4-C6-C7-O8 -61°; C6-C7-O8-H21 42°; hydrogen bond O8-H···O5 1.95 Å	0.00
2	C1-C2-C3-C4 -179°; C2-C3-C4-O5 1°; C3-C4-C6-C7 176°; C4-C6-C7-O8 61°; C6-C7-O8-H21 -66°; hydrogen bond O8-H···O5 2.09 Å	0.95
3	C1-C2-C3-C4 71°; C2-C3-C4-O5 13°; C3-C4-C6-C7 -179°; C4-C6-C7-O8 60°; C6-C7-O8-H21 -68°; hydrogen bond O8-H···O5 2.11 Å	0.96
4	C1-C2-C3-C4 -179°; C2-C3-C4-O5 116°; C3-C4-C6-C7 -140°; C4-C6-C7-O8 -60°; C6-C7-O8-H21 46°; hydrogen bond O8-H···O5 1.94 Å	1.07
5	C1-C2-C3-C4 -71°; C2-C3-C4-O5 -15°; C3-C4-C6-C7 162°; C4-C6-C7-O8 62°; C6-C7-O8-H21 -57°; hydrogen bond O8-H···O5 2.00 Å	1.63

CSC[C@@H](C(=O)O)C(C)(C)C:

conformer	shape	ΔE (kcal/mol)
1	C1-S2-C3-C4 72°; S2-C3-C4-C5 65°; C3-C4-C5-O6 49°; C4-C5-O7-H18 -180°; C3-C4-C8-C9 71°	0.00
2	C1-S2-C3-C4 -169°; S2-C3-C4-C5 71°; C3-C4-C5-O6 50°; C4-C5-O7-H18 -180°; C3-C4-C8-C9 -48°	0.55
3	C1-S2-C3-C4 -73°; S2-C3-C4-C5 79°; C3-C4-C5-O6 48°; C4-C5-O7-H18 -178°; C3-C4-C8-C9 -50°	0.64
4	C1-S2-C3-C4 63°; S2-C3-C4-C5 53°; C3-C4-C5-O6 -127°; C4-C5-O7-H18 -178°; C3-C4-C8-C9 -48°	0.80
5	C1-S2-C3-C4 -77°; S2-C3-C4-C5 73°; C3-C4-C5-O6 -128°; C4-C5-O7-H18 179°; C3-C4-C8-C9 -169°	1.89

C=C(C)C(=O)CC(=O)c1ccc(C(F)(F)F)cc1:

conformer	shape	ΔE (kcal/mol)
1	C1-C2-C4-O5 179°; C2-C4-C6-C7 73°; C4-C6-C7-O8 -108°; C6-C7-C9-C10 -1°; C11-C12-C13-F14 107°	0.00
2	C1-C2-C4-O5 178°; C2-C4-C6-C7 74°; C4-C6-C7-O8 -107°; C6-C7-C9-C10 178°; C11-C12-C13-F14 -42°	0.01
3	C1-C2-C4-O5 178°; C2-C4-C6-C7 -70°; C4-C6-C7-O8 111°; C6-C7-C9-C10 178°; C11-C12-C13-F14 27°	0.06
4	C1-C2-C4-O5 180°; C2-C4-C6-C7 179°; C4-C6-C7-O8 105°; C6-C7-C9-C10 -177°; C11-C12-C13-F14 86°	1.86
5	C1-C2-C4-O5 179°; C2-C4-C6-C7 179°; C4-C6-C7-O8 106°; C6-C7-C9-C10 1°; C11-C12-C13-F14 -154°	1.89

CS(=O)(=O)C1=C[C@@H]1c1ccc([N+](=O)[O-])cc1:

conformer	shape	ΔE (kcal/mol)
1	C1-S2-C5-C6 -145°; C6-C7-C8-C9 132°; C10-C11-N12-O13 -179°	0.00
2	C1-S2-C5-C6 132°; C6-C7-C8-C9 -21°; C10-C11-N12-O13 180°	0.29
3	C1-S2-C5-C6 132°; C6-C7-C8-C9 157°; C10-C11-N12-O13 178°	0.30

C#CCOP(=O)(OC)OC:

conformer	shape	ΔE (kcal/mol)
1	C2-C3-O4-P5 -165°; C3-O4-P5-O6 40°; O4-P5-O7-C8 171°; O4-P5-O9-C10 -80°	0.00
2	C2-C3-O4-P5 -95°; C3-O4-P5-O6 176°; O4-P5-O7-C8 86°; O4-P5-O9-C10 -177°	0.45
3	C2-C3-O4-P5 -175°; C3-O4-P5-O6 35°; O4-P5-O7-C8 -72°; O4-P5-O9-C10 -54°	0.52
4	C2-C3-O4-P5 -180°; C3-O4-P5-O6 -51°; O4-P5-O7-C8 -164°; O4-P5-O9-C10 -50°	0.90
5	C2-C3-O4-P5 -164°; C3-O4-P5-O6 -177°; O4-P5-O7-C8 87°; O4-P5-O9-C10 -176°	1.00

NCNc1cccc(-c2ccccc2)c1:

conformer	shape	ΔE (kcal/mol)
1	H16-N1-C2-N3 -58°; N1-C2-N3-C4 60°; C2-N3-C4-C5 25°; C7-C8-C9-C10 141°	0.00
2	H16-N1-C2-N3 -61°; N1-C2-N3-C4 87°; C2-N3-C4-C5 -15°; C7-C8-C9-C10 -139°	0.82
3	H16-N1-C2-N3 -67°; N1-C2-N3-C4 67°; C2-N3-C4-C5 -157°; C7-C8-C9-C10 40°	1.10
4	H16-N1-C2-N3 174°; N1-C2-N3-C4 68°; C2-N3-C4-C5 25°; C7-C8-C9-C10 39°	1.25
5	H16-N1-C2-N3 74°; N1-C2-N3-C4 174°; C2-N3-C4-C5 17°; C7-C8-C9-C10 -39°	1.39